Calculated tautomers (isolated molecules, 298.15 K, ±0.02 eV):

| tautomer A | tautomer B | ΔH (A to B) (eV) | ΔG (A to B) (eV) | B at equilibrium (%) |
| --- | --- | --- | --- | --- |
| NC(=O)CCCCC[N+](=O)[O-] | NC(O)=CCCCC[N+](=O)[O-] | 1.041 | 1.058 | <1 |
| NC(=O)CCCCC[N+](=O)[O-] | N=C(O)CCCCC[N+](=O)[O-] | 0.531 | 0.575 | <1 |
| NC(=O)CCCCC[N+](=O)[O-] | NC(O)=CCCCC=[N+]([O-])O | 1.527 | 1.609 | <1 |
| NC(=O)CCCCC[N+](=O)[O-] | N=C(O)CCCCC=[N+]([O-])O | 1.064 | 1.090 | <1 |
| CS(=O)(=O)c1ccc(S)cn1 | CS(=O)(=O)C1=NCC(=S)C=C1 | 1.085 | 1.084 | <1 |
| C=CCC=CC(=O)CO | C=CC=CCC(=O)CO | -0.088 | -0.083 | 96 |
| C=CCC=CC(=O)CO | C=CCC=CC(O)C=O | 0.282 | 0.280 | <1 |
| C=CCC=CC(=O)CO | CC=CC=CC(O)=CO | 0.023 | 0.029 | 24 |
| C=CCC=CC(=O)CO | CCCC=CC(=O)C=O | -0.293 | -0.307 | >99 |